Conformers, computed (gas phase, atoms numbered as in the SMILES, hydrogens last, ±0.1 kcal/mol):

O=C1NC(=O)[C@H](O)[C@H]1[C@@H]1CO1

conformer: shape | ΔE (kcal/mol)
- 1: C4-C6-O7-H14 43°; C6-C8-C9-C10 141° | 0.00
- 2: C4-C6-O7-H14 52°; C6-C8-C9-C10 39° | 1.86
- 3: C4-C6-O7-H14 38°; C6-C8-C9-C10 -79° | 1.96

18
O=C1NC(=O)[C@H](O)[C@H]1[C@@H]1CO1 conformer 1, 0.00 kcal/mol
O 1.9907 -0.7630 -1.1408
C 1.1615 -0.7050 -0.2717
N 1.3878 -1.0609 1.0509
C 0.2765 -0.9606 1.8568
O 0.1633 -1.3627 2.9866
C -0.8009 -0.2525 1.0506
O -2.0509 -0.8714 1.2010
C -0.3073 -0.3120 -0.3944
C -0.5603 0.9711 -1.1350
C 0.3663 1.5797 -2.0849
O 0.2585 2.0702 -0.7371
H 2.2638 -1.4529 1.3589
H -0.8228 0.7899 1.3894
H -2.1564 -1.0790 2.1356
H -0.8189 -1.1377 -0.8955
H -1.6136 1.2168 -1.2235
H 1.2954 1.0800 -2.3123
H -0.0328 2.2499 -2.8346

18
O=C1NC(=O)[C@H](O)[C@H]1[C@@H]1CO1 conformer 2, 1.86 kcal/mol
O 0.9585 1.4825 2.0072
C 0.3631 1.2047 1.0000
N 0.2817 2.0116 -0.1263
C -0.4729 1.4751 -1.1481
O -0.7857 2.0274 -2.1716
C -0.8696 0.0592 -0.7388
O -2.2642 -0.1020 -0.8283
C -0.4126 -0.0719 0.7079
C 0.4500 -1.2693 1.0339
C 1.4777 -1.7626 0.1220
O 0.2276 -2.4471 0.2704
H 0.6730 2.9400 -0.1565
H -0.3520 -0.6512 -1.3888
H -2.5324 0.1882 -1.7059
H -1.2986 -0.0800 1.3447
H 0.5967 -1.4376 2.0933
H 2.3360 -2.2830 0.5240
H 1.6238 -1.2841 -0.8391

18
O=C1NC(=O)[C@H](O)[C@H]1[C@@H]1CO1 conformer 3, 1.96 kcal/mol
O 2.5984 0.6437 -0.5863
C 1.4889 0.8434 -0.1763
N 0.9568 2.1017 0.1071
C -0.3754 2.0714 0.4511
O -1.0410 2.9805 0.8781
C -0.8697 0.6567 0.1839
O -1.7701 0.2197 1.1620
C 0.4047 -0.1783 0.1473
C 0.3785 -1.3488 -0.7907
C -0.3078 -2.5773 -0.3963
O 1.1208 -2.4929 -0.3942
H 1.5110 2.9431 0.0940
H -1.3366 0.6671 -0.8105
H -2.3234 0.9737 1.3946
H 0.6009 -0.5440 1.1585
H 0.4565 -1.1120 -1.8469
H -0.7256 -3.2211 -1.1582
H -0.7669 -2.6266 0.5829

O=C1NC(=O)[C@H](O)[C@@H]1[C@@H]1CO1

- 1: C4-C6-O7-H14 59°; C6-C8-C9-C10 155° | 0.00
- 2: C4-C6-O7-H14 46°; C6-C8-C9-C10 160° | 0.21
- 3: C4-C6-O7-H14 -55°; C6-C8-C9-C10 51°; hydrogen bond O7-H···O11 2.12 Å | 0.60
- 4: C4-C6-O7-H14 178°; C6-C8-C9-C10 129° | 1.05

18
O=C1NC(=O)[C@H](O)[C@@H]1[C@@H]1CO1 conformer 1, 0.00 kcal/mol
O -0.2220 0.8788 -2.2664
C -0.2892 0.0165 -1.4322
N -1.0204 -1.1572 -1.5546
C -1.0402 -1.9326 -0.4149
O -1.6290 -2.9737 -0.2716
C -0.2659 -1.1770 0.6661
O -1.2085 -0.6418 1.5745
C 0.4258 -0.0395 -0.0862
C 0.4636 1.2858 0.6146
C 1.5068 2.2494 0.2867
O 1.5749 1.4739 1.4898
H -1.5563 -1.3783 -2.3787
H 0.4370 -1.8413 1.1683
H -1.7128 -1.3767 1.9354
H 1.4563 -0.3303 -0.3032
H -0.4791 1.6447 1.0046
H 2.2416 1.9956 -0.4661
H 1.3173 3.3036 0.4338

18
O=C1NC(=O)[C@H](O)[C@@H]1[C@@H]1CO1 conformer 2, 0.21 kcal/mol
O 1.4474 0.4050 -1.9951
C 0.4537 0.5118 -1.3277
N -0.4241 1.5867 -1.3783
C -1.4689 1.5017 -0.4856
O -2.2801 2.3596 -0.2451
C -1.4023 0.1316 0.1819
O -1.4661 0.2736 1.5778
C -0.0686 -0.4701 -0.2824
C 0.9504 -0.6725 0.8083
C 2.0480 -1.6094 0.5969
O 0.9316 -1.9525 1.4279
H -0.2565 2.3942 -1.9576
H -2.2411 -0.4625 -0.1922
H -2.1815 0.8901 1.7656
H -0.2139 -1.4321 -0.7726
H 1.0853 0.1531 1.4953
H 2.1060 -2.1460 -0.3409
H 2.9807 -1.4624 1.1238

18
O=C1NC(=O)[C@H](O)[C@@H]1[C@@H]1CO1 conformer 3, 0.60 kcal/mol
O 1.8891 -1.7940 -1.1839
C 1.3958 -1.0886 -0.3420
N 1.3881 -1.3426 1.0147
C 0.7454 -0.3713 1.7701
O 0.4536 -0.4632 2.9299
C 0.5221 0.8221 0.8361
O -0.5912 1.5903 1.1642
C 0.6093 0.1975 -0.5747
C -0.7048 -0.1954 -1.2185
C -1.8561 0.6926 -1.3293
O -1.8335 -0.3707 -0.3536
H 1.7324 -2.2042 1.4075
H 1.3905 1.4694 0.9724
H -1.3469 0.9927 1.1950
H 1.1638 0.8194 -1.2763
H -0.6010 -0.9770 -1.9632
H -1.7985 1.6876 -0.9126
H -2.5582 0.5354 -2.1360

18
O=C1NC(=O)[C@H](O)[C@@H]1[C@@H]1CO1 conformer 4, 1.05 kcal/mol
O 2.1618 -0.1403 -1.4039
C 1.0185 -0.4400 -1.1747
N 0.1303 -0.9759 -2.0873
C -1.1594 -1.1544 -1.6108
O -2.0712 -1.6283 -2.2299
C -1.1904 -0.6174 -0.1776
O -1.9982 0.5358 -0.2121
C 0.2868 -0.3266 0.1536
C 0.4991 1.0108 0.8025
C 1.2588 1.1470 2.0387
O -0.1761 1.1524 2.0595
H 0.3914 -1.1912 -3.0363
H -1.6135 -1.3781 0.4791
H -2.0587 0.8759 0.6855
H 0.6808 -1.1092 0.8047
H 0.4079 1.8739 0.1551
H 1.7158 2.0968 2.2791
H 1.7162 0.2687 2.4747

CN(C)/C=C\CCO

- 1: C1-N2-C4-C5 -15°; C4-C5-C6-C7 -92°; C5-C6-C7-O8 61°; C6-C7-O8-H21 -56° | 0.00
- 2: C1-N2-C4-C5 75°; C4-C5-C6-C7 63°; C5-C6-C7-O8 -76°; C6-C7-O8-H21 45° | 0.31
- 3: C1-N2-C4-C5 155°; C4-C5-C6-C7 86°; C5-C6-C7-O8 56°; C6-C7-O8-H21 -59° | 1.91
- 4: C1-N2-C4-C5 169°; C4-C5-C6-C7 -40°; C5-C6-C7-O8 -51°; C6-C7-O8-H21 65° | 2.22

COC(=O)C[C@](O)(OC)P(C)C

- 1: C1-O2-C3-O4 1°; O2-C3-C5-C6 135°; C3-C5-C6-O7 60°; C5-C6-O7-H18 -42°; C5-C6-O8-C9 166°; hydrogen bond O7-H···O4 1.89 Å | 0.00
- 2: C1-O2-C3-O4 0°; O2-C3-C5-C6 129°; C3-C5-C6-O7 63°; C5-C6-O7-H18 -48°; C5-C6-O8-C9 -56°; hydrogen bond O7-H···O4 1.97 Å | 2.30
- 3: C1-O2-C3-O4 -3°; O2-C3-C5-C6 -57°; C3-C5-C6-O7 73°; C5-C6-O7-H18 -48°; C5-C6-O8-C9 -175° | 2.72
- 4: C1-O2-C3-O4 0°; O2-C3-C5-C6 -135°; C3-C5-C6-O7 -51°; C5-C6-O7-H18 27°; C5-C6-O8-C9 165°; hydrogen bond O7-H···O4 1.88 Å | 2.81
- 5: C1-O2-C3-O4 -3°; O2-C3-C5-C6 -88°; C3-C5-C6-O7 176°; C5-C6-O7-H18 167°; C5-C6-O8-C9 62° | 3.18

N#Cc1ccc(BC[C@H]2CO2)cc1

- 1: C5-C6-B7-C8 -177°; C6-B7-C8-C9 -161°; B7-C8-C9-C10 101° | 0.00
- 2: C5-C6-B7-C8 -2°; C6-B7-C8-C9 149°; B7-C8-C9-C10 -145° | 0.17
- 3: C5-C6-B7-C8 -8°; C6-B7-C8-C9 93°; B7-C8-C9-C10 -144° | 0.49
- 4: C5-C6-B7-C8 -174°; C6-B7-C8-C9 79°; B7-C8-C9-C10 89° | 1.22

CC(C)C/C=C/C(=O)CC(C)(C)C

- 1: C1-C2-C4-C5 173°; C2-C4-C5-C6 117°; C5-C6-C7-O8 -2°; C6-C7-C9-C10 -94°; C7-C9-C10-C11 176° | 0.00
- 2: C1-C2-C4-C5 -175°; C2-C4-C5-C6 -120°; C5-C6-C7-O8 -180°; C6-C7-C9-C10 -180°; C7-C9-C10-C11 180° | 0.12